Geometry, calculated (isolated molecules, Å, at the energy minimum)

28
C10H16O2
H 1.581 -3.072 -0.810
H -0.105 1.455 1.741
C -0.306 0.571 1.140
C -2.376 0.958 -1.216
H 3.095 -3.838 1.046
H -2.843 0.991 -0.231
C 2.552 -2.908 1.152
H -0.409 -2.192 0.419
H -1.358 0.309 1.274
H 0.987 1.256 -0.415
C 0.000 0.777 -0.345
H 0.260 -1.085 2.467
C -1.046 3.027 -0.725
H -1.452 3.091 0.287
H -1.690 3.617 -1.376
C -0.984 1.579 -1.193
O 2.954 -1.869 0.252
O 0.219 -0.989 -2.006
H -2.346 -0.078 -1.552
C 0.486 -1.565 0.339
H -3.021 1.509 -1.900
H 2.366 -2.579 2.167
H -0.057 3.486 -0.719
C 0.577 -0.620 1.536
C 1.664 -2.462 0.083
H -0.594 1.556 -2.213
H 1.612 -0.291 1.650
C 0.235 -0.636 -0.852
SMILES: CC(C)[C@H]1CC[C@H]([C@@H]2CO2)C1=O

28
C10H16O2
C -1.664 0.105 1.143
H 2.834 1.047 -1.319
H 2.362 -0.277 -0.260
O 0.496 0.490 2.341
H -1.508 -2.029 1.627
H 0.589 -1.409 0.508
C -0.254 1.659 2.713
H 0.560 1.235 -2.205
C -0.931 0.398 2.428
H -2.431 -1.670 0.171
C 0.850 0.305 -1.708
H 0.474 -0.923 -3.463
C -0.300 -1.453 -0.120
O -1.025 2.026 -0.209
H -1.178 -0.370 -1.736
H -0.128 1.961 3.744
C -1.558 -1.377 0.757
H 1.605 -1.635 -2.309
C -0.397 -0.193 -0.982
H -2.695 0.446 1.255
H -0.260 -2.367 -0.710
H 1.705 1.334 0.008
H 2.126 -0.311 -3.346
C -1.019 0.830 -0.043
C 1.286 -0.698 -2.770
H -0.267 2.443 1.969
C 2.001 0.622 -0.760
H -1.273 -0.189 3.276
SMILES: CC(C)[C@H]1CC[C@@H]([C@@H]2CO2)C1=O

32
C11H19NO
C 2.279 -1.524 0.298
H -0.482 0.751 -2.818
H -0.349 2.152 -0.088
H -0.242 -2.168 2.565
H -2.069 -1.375 0.398
H 0.073 4.676 -0.503
C 0.762 -1.913 2.228
H 1.444 -2.698 2.556
H 2.674 -0.635 0.793
H 1.054 -0.984 2.720
O -1.742 4.114 -1.453
H 2.365 -1.379 -0.777
C -0.447 2.022 -1.157
H -0.179 5.357 -2.190
H -0.773 3.076 -3.026
C -0.340 0.821 -1.745
C -0.722 3.225 -1.952
C -0.388 4.568 -1.478
H 2.899 -2.373 0.586
C 0.828 -1.768 0.709
C -1.439 -0.585 0.793
N 0.005 -0.383 -1.160
H 0.911 -3.902 0.428
H -2.990 0.256 1.949
H 0.447 -3.040 -1.025
H 0.468 0.333 0.714
C 0.328 -3.058 0.059
C -0.023 -0.546 0.287
H -1.357 1.114 2.033
H -0.318 -1.186 -1.672
H -0.718 -3.253 0.294
C -1.957 0.306 1.635
SMILES: C=C[C@H](N/C=C/[C@@H]1CO1)C(C)(C)C